Distorted molecules: computed positions (Å) and forces (eV/Å, ±0.009); atoms in the order of the SMILES, hydrogens last

CC(C)C[C@@H](Br)CC(=O)O

Energy above the relaxed shape: 2.13 eV

Positions:
C1 1.93 1.04 -0.88
C2 0.73 0.38 -1.45
C3 1.23 -0.71 -2.34
C4 -0.25 -0.11 -0.46
C5 -0.85 0.81 0.61
Br6 -1.71 2.31 -0.38
C7 -1.78 0.16 1.43
C8 -1.10 -0.84 2.49
O9 0.07 -0.72 2.62
O10 -2.01 -1.60 3.14
H11 1.55 1.91 -0.12
H12 2.67 1.27 -1.52
H13 2.33 0.26 0.03
H14 0.24 1.15 -1.97
H15 0.47 -1.24 -2.86
H16 1.72 -1.44 -1.81
H17 1.87 -0.36 -3.22
H18 -1.00 -0.59 -1.03
H19 0.22 -0.95 0.20
H20 -0.10 1.28 1.22
H21 -2.47 -0.54 0.95
H22 -2.33 0.90 2.03
H23 -1.57 -2.18 3.68

Forces:
C1 -2.31 -1.07 8.31
C2 1.27 0.80 -0.30
C3 -0.41 1.21 -3.25
C4 1.01 -1.86 3.00
C5 2.57 1.39 -3.52
Br6 -0.04 -0.11 0.40
C7 -3.28 -3.52 3.61
C8 -1.72 3.06 -1.99
O9 1.47 -1.44 1.39
O10 -0.78 2.23 -2.38
H11 1.28 -1.36 -2.24
H12 2.39 1.09 -2.00
H13 -0.48 1.87 -2.57
H14 -0.76 0.63 -1.28
H15 -1.17 -0.38 -0.31
H16 1.63 -1.58 1.44
H17 -0.46 -0.13 1.55
H18 -1.43 -0.50 -0.36
H19 -0.46 1.17 -1.23
H20 0.36 0.24 -0.07
H21 -0.16 0.83 -0.36
H22 -0.22 -0.39 -0.03
H23 1.70 -2.19 2.19

C=C[C@@H](C#CC)OC/C=C/c1ccco1

Energy above the relaxed shape: 2.22 eV

Positions:
C1 -1.77 1.83 -3.42
C2 -2.03 1.32 -2.14
C3 -1.77 0.02 -1.66
C4 -1.05 -0.81 -2.53
C5 -0.34 -1.51 -3.29
C6 0.43 -2.30 -4.21
O7 -1.07 0.22 -0.44
C8 -0.87 -0.99 0.30
C9 -0.08 -0.75 1.57
C10 0.44 0.47 1.90
C11 1.27 0.68 3.05
C12 1.89 1.85 3.49
C13 2.46 1.44 4.70
C14 2.19 0.11 4.98
O15 1.45 -0.30 3.92
H16 -2.09 2.69 -3.67
H17 -1.32 1.15 -4.09
H18 -2.61 2.00 -1.45
H19 -2.77 -0.47 -1.41
H20 0.77 -1.78 -5.10
H21 1.39 -2.70 -3.76
H22 -0.08 -3.21 -4.61
H23 -1.91 -1.38 0.54
H24 -0.51 -1.77 -0.29
H25 -0.11 -1.53 2.27
H26 0.28 1.22 1.18
H27 1.86 2.68 3.03
H28 3.14 2.10 5.43
H29 2.40 -0.46 5.80

Forces:
C1 1.14 -7.43 5.25
C2 -1.37 5.31 -3.19
C3 -1.54 -1.24 2.87
C4 3.76 -3.95 -4.37
C5 -2.73 2.57 2.72
C6 1.70 -1.91 -0.86
O7 0.70 -0.84 0.72
C8 -2.32 1.58 1.61
C9 -0.64 1.55 -1.04
C10 -0.25 -2.30 -0.57
C11 0.02 2.16 0.06
C12 -0.65 -7.24 2.45
C13 2.94 1.62 3.66
C14 -0.46 3.95 -3.09
O15 -0.54 -2.50 0.49
H16 -2.03 6.14 -1.82
H17 0.52 -0.25 -0.86
H18 0.87 -1.02 -0.67
H19 0.93 0.34 -0.22
H20 -0.27 0.35 0.24
H21 -1.13 0.54 -0.14
H22 0.01 0.77 0.59
H23 0.78 0.42 0.25
H24 1.38 -1.10 -1.19
H25 0.39 -1.06 0.70
H26 0.21 0.99 -0.36
H27 0.06 5.72 -2.88
H28 -1.77 -1.46 -1.82
H29 0.29 -1.70 1.47